Isomers (calculated, gas phase, 298.15 K, ±0.3 kcal/mol)

**C6H7FO3**

isomer,ΔH relative to the lowest isomer listed (kcal/mol)
O=C(O)/C=C\C(=O)CCF,3.1
O=C(O)/C=C/C(=O)CCF,0.0

**C6H8O2**

isomer,ΔH relative to the lowest isomer listed (kcal/mol)
C=C(C)C(=C=O)CO,0.0
C#CCC(=O)OCC,1.8
C#CCC(=O)COC,25.6
C#CCCO/C=C\O,32.6

**C15H23N5O2S2**

isomer,ΔH relative to the lowest isomer listed (kcal/mol)
OCNCN1CCC[C@@H](NO)[C@H]2CCSC[C@]21C#Cc1ncsn1,2.2
OCNCN1CCC[C@@H](NO)[C@@H]2CCSC[C@]21C#Cc1ncsn1,0.0
OCNCN1CCC[C@@H](NO)[C@@H]2CCSC[C@@]21C#Cc1ncsn1,1.3
OCNCN1CCC[C@@H](NO)[C@H]2CCSC[C@@]21C#Cc1ncsn1,0.2